# Computed enthalpies of isomers of C2H4BrNO2 (gas phase, 298.15 K, ±1.2 kJ/mol)

isomer: enthalpy above the lowest of these (kJ/mol)
- N[C@@H](Br)C(=O)O: 0
- CN(Br)C(=O)O: 89
- O=C(O)CNBr: 99
- O=C(CBr)NO: 176
- O=[N+]([O-])CCBr: 313
- O=NOCCBr: 314
- C[C@@H](Br)[N+](=O)[O-]: 318